## Calculated geometry of CC(C)(C)CCCc1ccc(F)cc1, C13H19F (isolated molecules, Å, at the energy minimum)

Rotational constants (GHz): 1.284, 0.300, 0.284

33
C13H19F
C -0.79 0.63 -0.20
H -3.34 -1.73 -0.33
H -4.04 0.48 -1.43
H 2.14 1.92 1.17
C 2.70 -1.11 -0.21
H 3.32 0.82 3.07
C -2.25 0.14 -0.26
C 2.48 0.89 1.08
H -1.87 -1.74 -1.30
C 0.08 0.30 -1.40
H -0.36 0.73 -2.31
H -2.57 0.44 -2.39
C -2.30 -1.39 -0.37
C 2.25 0.20 -0.11
H -0.33 0.20 0.70
H -0.80 1.71 -0.05
H -2.92 1.65 1.15
C -2.94 0.56 1.03
C 1.51 0.84 -1.25
C 3.14 0.29 2.15
H 0.12 -0.78 -1.55
H -3.98 0.24 1.04
H 2.05 0.66 -2.18
H 1.47 1.92 -1.11
C 3.56 -1.01 2.01
H -1.76 -1.86 0.45
C -2.98 0.76 -1.44
F 4.20 -1.60 3.04
H 3.71 -2.75 0.78
H -2.93 1.85 -1.40
C 3.36 -1.73 0.85
H 2.54 -1.67 -1.12
H -2.45 0.12 1.90